## Conformers, calculated (gas phase, atoms numbered as in the SMILES, hydrogens last, ±0.1 kcal/mol)

### COc1cc(CO)nc(Cl)n1

conformer: shape | relative energy (kcal/mol)
1: C1-O2-C3-C4 -180°; C4-C5-C6-O7 159°; C5-C6-O7-H18 25°; hydrogen bond O7-H···N8 2.07 Å | 0.00
2: C1-O2-C3-C4 -180°; C4-C5-C6-O7 -179°; C5-C6-O7-H18 -1°; hydrogen bond O7-H···N8 2.00 Å | 0.05
3: C1-O2-C3-C4 -179°; C4-C5-C6-O7 -1°; C5-C6-O7-H18 180° | 0.81
4: C1-O2-C3-C4 -180°; C4-C5-C6-O7 -7°; C5-C6-O7-H18 -77° | 0.94

### CS[C@H]1CN[C@H]([Si](C)(C)C)S1

1: C1-S2-C3-C4 -66°; N5-C6-Si7-C8 -48° | 0.00
2: C1-S2-C3-C4 177°; N5-C6-Si7-C8 -165° | 0.15
3: C1-S2-C3-C4 70°; N5-C6-Si7-C8 -48° | 1.14
4: C1-S2-C3-C4 -63°; N5-C6-Si7-C8 63° | 3.59
5: C1-S2-C3-C4 178°; N5-C6-Si7-C8 -178° | 4.07

### C=C[C@H](OC/C=C/C(N)=O)C(C)(C)C

1: C1-C2-C3-O4 -121°; C2-C3-O4-C5 73°; C3-O4-C5-C6 180°; O4-C5-C6-C7 2°; C6-C7-C8-N9 -179° | 0.00
2: C1-C2-C3-O4 -124°; C2-C3-O4-C5 69°; C3-O4-C5-C6 67°; O4-C5-C6-C7 -128°; C6-C7-C8-N9 179° | 0.89
3: C1-C2-C3-O4 -122°; C2-C3-O4-C5 72°; C3-O4-C5-C6 177°; O4-C5-C6-C7 129°; C6-C7-C8-N9 179° | 1.63
4: C1-C2-C3-O4 15°; C2-C3-O4-C5 79°; C3-O4-C5-C6 -177°; O4-C5-C6-C7 129°; C6-C7-C8-N9 179° | 1.91

### CC[C@H]1CC[C@H]2CC[C@H](O)CN[C@H]2[C@H]1S(N)(=O)=O

1: C1-C2-C3-C4 66°; C8-C9-O10-H35 58°; C13-C14-S15-N16 -61°; C14-S15-N16-H41 120°; C2 on C3 axial; C7 on C6 equatorial; N12 on C13 axial; S15 on C14 equatorial; hydrogen bond N12-H···O17 2.14 Å | 0.00
2: C1-C2-C3-C4 66°; C8-C9-O10-H35 178°; C13-C14-S15-N16 -62°; C14-S15-N16-H41 -113°; C2 on C3 axial; C7 on C6 equatorial; N12 on C13 axial; S15 on C14 equatorial; hydrogen bond N12-H···O17 2.13 Å | 0.11
3: C1-C2-C3-C4 64°; C8-C9-O10-H35 -63°; C13-C14-S15-N16 -60°; C14-S15-N16-H41 123°; C2 on C3 axial; C7 on C6 equatorial; N12 on C13 axial; S15 on C14 equatorial; hydrogen bond N12-H···O18 2.14 Å | 0.32
4: C1-C2-C3-C4 65°; C8-C9-O10-H35 56°; C13-C14-S15-N16 -171°; C14-S15-N16-H41 -118°; C2 on C3 axial; C7 on C6 equatorial; N12 on C13 axial; S15 on C14 equatorial; hydrogen bond N12-H···O18 2.24 Å | 0.67
5: C1-C2-C3-C4 67°; C8-C9-O10-H35 -67°; C13-C14-S15-N16 -63°; C14-S15-N16-H41 124°; C2 on C3 axial; C7 on C6 equatorial; N12 on C13 axial; S15 on C14 equatorial; hydrogen bond N12-H···O18 2.07 Å | 1.33

### COC(=O)C[P@H][SiH3]

1: C1-O2-C3-O4 2°; O2-C3-C5-P6 90°; C3-C5-P6-Si7 43° | 0.00
2: C1-O2-C3-O4 0°; O2-C3-C5-P6 -137°; C3-C5-P6-Si7 -65° | 0.71
3: C1-O2-C3-O4 -1°; O2-C3-C5-P6 -72°; C3-C5-P6-Si7 178° | 1.71

### CC(C)(C)/C=C\C(=O)OCS(C)(=O)=O

1: C1-C2-C5-C6 -60°; C5-C6-C7-O8 -2°; C6-C7-O9-C10 -180°; C7-O9-C10-S11 -98°; O9-C10-S11-C12 66° | 0.00
2: C1-C2-C5-C6 -53°; C5-C6-C7-O8 -20°; C6-C7-O9-C10 -177°; C7-O9-C10-S11 74°; O9-C10-S11-C12 -110° | 0.52
3: C1-C2-C5-C6 -179°; C5-C6-C7-O8 -2°; C6-C7-O9-C10 179°; C7-O9-C10-S11 -177°; O9-C10-S11-C12 -58° | 1.24
4: C1-C2-C5-C6 162°; C5-C6-C7-O8 -146°; C6-C7-O9-C10 173°; C7-O9-C10-S11 97°; O9-C10-S11-C12 -68° | 1.46
5: C1-C2-C5-C6 -74°; C5-C6-C7-O8 -157°; C6-C7-O9-C10 175°; C7-O9-C10-S11 97°; O9-C10-S11-C12 -66° | 1.48